# Computed binding of pairs of molecules (isolated molecules, best geometry found, against the relaxed molecules far apart, from a machine-learned potential, ±0.1 kcal/mol)

pair: energy gained on contact (kcal/mol)
CCC(C)(O)O with Nc1ccccc1: 8.1
[Cl-] with S: 13.2
C=COCO with CBr: 5.3
C1=CCC=C1 with Oc1ccccc1: 5.8
FBCCF with C=C: 2.7
CCC/C=N/C with CS: 4.7

4
[Cl-] and S, energy gained on contact 13.2 kcal/mol
Cl 0.9002 -1.1320 1.7368
S -0.5067 0.9721 -0.5913
H -0.4517 0.0166 -1.5233
H 0.0582 0.1433 0.3778

16
C=COCO and CBr, energy gained on contact 5.3 kcal/mol
C 0.0573 1.8731 -1.5243
C -0.7225 1.3215 -0.5996
O -0.2159 0.8671 0.5826
C -1.1865 0.3212 1.4598
O -1.7832 -0.8250 0.9537
H 1.1195 1.9879 -1.3677
H -0.3785 2.2208 -2.4459
H -1.7882 1.1851 -0.7332
H -1.9870 1.0424 1.6202
H -0.6427 0.1354 2.3837
H -1.1263 -1.5312 0.9627
C 1.8022 -1.6047 -0.4033
Br 1.1026 -2.7251 1.0209
H 1.4441 -2.0144 -1.3386
H 2.8816 -1.6493 -0.3381
H 1.4234 -0.6050 -0.2329